Reaction enthalpies from bond strengths, calculated (isolated molecules, 298.15 K, bond dissociation enthalpies in kJ/mol, ±2 kJ/mol):

COC1CCCC1CN + BrBr (bromine) -> COC1CCCC1Br + NCBr: ΔH -51 kJ/mol
  broken: C-C in COC1CCCC1CN 337, Br-Br in BrBr (bromine) 192
  formed: C-Br in COC1CCCC1Br 295, C-Br in NCBr 285

COC1CCCC1SC + Br (hydrogen bromide) -> COC1CCCC1Br + CS (methanethiol): ΔH 11 kJ/mol
  broken: C-S in COC1CCCC1SC 301, Br-H in Br (hydrogen bromide) 365
  formed: C-Br in COC1CCCC1Br 295, S-H in CS (methanethiol) 360

COOC1CCCC1 + S (hydrogen sulfide) -> CS (methanethiol) + OOC1CCCC1: ΔH -10 kJ/mol
  broken: C-O in COOC1CCCC1 275, S-H in S (hydrogen sulfide) 380
  formed: C-S in CS (methanethiol) 311, O-H in OOC1CCCC1 354